Conformers, computed (isolated molecules, atoms numbered as in the SMILES, hydrogens last, from a machine-learned potential, ±0.4 kJ/mol)

C/C=C\C=C\c1ccco1

conformer: shape | energy above the lowest (kJ/mol)
- 1: C2-C3-C4-C5 -180°; C4-C5-C6-C7 -180° | 0.00
- 2: C2-C3-C4-C5 180°; C4-C5-C6-C7 -1° | 5.28
- 3: C2-C3-C4-C5 -37°; C4-C5-C6-C7 178° | 13.80
- 4: C2-C3-C4-C5 37°; C4-C5-C6-C7 11° | 19.00

C/C=C/C=C\c1ccncc1

- 1: C2-C3-C4-C5 -177°; C4-C5-C6-C7 40° | 0.00
- 2: C2-C3-C4-C5 42°; C4-C5-C6-C7 44° | 15.97

C/C=C\C=C/c1ccncc1

- 1: C2-C3-C4-C5 173°; C4-C5-C6-C7 142° | 0.00
- 2: C2-C3-C4-C5 51°; C4-C5-C6-C7 39° | 9.23
- 3: C2-C3-C4-C5 52°; C4-C5-C6-C7 -152° | 9.25

CC/C=C/C=C\B(O)O

- 1: C1-C2-C3-C4 117°; C3-C4-C5-C6 179°; C5-C6-B7-O8 -179°; C6-B7-O8-H19 0°; C6-B7-O9-H20 -180° | 0.00
- 2: C1-C2-C3-C4 118°; C3-C4-C5-C6 -176°; C5-C6-B7-O8 -148°; C6-B7-O8-H19 -177°; C6-B7-O9-H20 4° | 4.28

CC/C=C/C=C/C#N

- 1: C1-C2-C3-C4 119°; C3-C4-C5-C6 180° | 0.00
- 2: C1-C2-C3-C4 0°; C3-C4-C5-C6 -180° | 0.02
- 3: C1-C2-C3-C4 -117°; C3-C4-C5-C6 31° | 13.33

CC/C=C\C=C\C#N

- 1: C1-C2-C3-C4 -113°; C3-C4-C5-C6 179° | 0.00
- 2: C1-C2-C3-C4 -1°; C3-C4-C5-C6 -179° | 12.18
- 3: C1-C2-C3-C4 141°; C3-C4-C5-C6 36° | 13.64
- 4: C1-C2-C3-C4 107°; C3-C4-C5-C6 -39° | 13.84